Conformers, computed (isolated molecules, atoms numbered as in the SMILES, hydrogens last, ±0.1 kcal/mol)

**CP(C)/C=C/C(=O)OCc1ccc(Cl)cc1**

conformer: shape | energy above the lowest (kcal/mol)
1: C1-P2-C4-C5 128°; C4-C5-C6-O7 -2°; C5-C6-O8-C9 -178°; C6-O8-C9-C10 83°; O8-C9-C10-C11 -99° | 0.00
2: C1-P2-C4-C5 134°; C4-C5-C6-O7 2°; C5-C6-O8-C9 -180°; C6-O8-C9-C10 87°; O8-C9-C10-C11 86° | 0.02
3: C1-P2-C4-C5 -135°; C4-C5-C6-O7 -1°; C5-C6-O8-C9 178°; C6-O8-C9-C10 -87°; O8-C9-C10-C11 93° | 0.03
4: C1-P2-C4-C5 123°; C4-C5-C6-O7 -4°; C5-C6-O8-C9 -176°; C6-O8-C9-C10 81°; O8-C9-C10-C11 74° | 0.08

**CP(C)/C=C\C(=O)OCc1ccc(Cl)cc1**

1: C1-P2-C4-C5 68°; C4-C5-C6-O7 2°; C5-C6-O8-C9 178°; C6-O8-C9-C10 -81°; O8-C9-C10-C11 103° | 0.00
2: C1-P2-C4-C5 -170°; C4-C5-C6-O7 0°; C5-C6-O8-C9 -178°; C6-O8-C9-C10 83°; O8-C9-C10-C11 80° | 0.00
3: C1-P2-C4-C5 73°; C4-C5-C6-O7 -5°; C5-C6-O8-C9 -179°; C6-O8-C9-C10 -86°; O8-C9-C10-C11 95° | 0.06
4: C1-P2-C4-C5 -74°; C4-C5-C6-O7 7°; C5-C6-O8-C9 177°; C6-O8-C9-C10 -86°; O8-C9-C10-C11 -85° | 0.10

**O[C@@H](c1ccn[nH]1)[C@@H]1SCNC[C@@H]2SCC[C@H]12**

1: H18-O1-C2-C3 177°; O1-C2-C3-C4 -177°; O1-C2-C8-S9 64° | 0.00
2: H18-O1-C2-C3 168°; O1-C2-C3-C4 -178°; O1-C2-C8-S9 58° | 1.29
3: H18-O1-C2-C3 -86°; O1-C2-C3-C4 -119°; O1-C2-C8-S9 -58° | 1.80
4: H18-O1-C2-C3 50°; O1-C2-C3-C4 -124°; O1-C2-C8-S9 176° | 2.05
5: H18-O1-C2-C3 -78°; O1-C2-C3-C4 57°; O1-C2-C8-S9 -60° | 2.52

**O[C@@H](c1ccn[nH]1)[C@@H]1SCNC[C@H]2SCC[C@@H]12**

1: H18-O1-C2-C3 -84°; O1-C2-C3-C4 176°; O1-C2-C8-S9 -61° | 0.00
2: H18-O1-C2-C3 -174°; O1-C2-C3-C4 -170°; O1-C2-C8-S9 67° | 3.29
3: H18-O1-C2-C3 -84°; O1-C2-C3-C4 174°; O1-C2-C8-S9 -62° | 3.80
4: H18-O1-C2-C3 -173°; O1-C2-C3-C4 -168°; O1-C2-C8-S9 67° | 4.13
5: H18-O1-C2-C3 -77°; O1-C2-C3-C4 149°; O1-C2-C8-S9 -70° | 5.40

**O[C@@H](c1cnc(/N=N/c2ccccc2)nc1)c1ncncn1**

1: H23-O1-C2-C3 -113°; O1-C2-C3-C4 19°; N5-C6-N7-N8 44°; N7-N8-C9-C10 -6°; O1-C2-C17-N18 -12°; hydrogen bond O1-H···N18 2.01 Å | 0.00
2: H23-O1-C2-C3 -121°; O1-C2-C3-C4 -157°; N5-C6-N7-N8 -46°; N7-N8-C9-C10 -178°; O1-C2-C17-N18 -5°; hydrogen bond O1-H···N18 2.00 Å | 0.02
3: H23-O1-C2-C3 -120°; O1-C2-C3-C4 23°; N5-C6-N7-N8 -46°; N7-N8-C9-C10 -180°; O1-C2-C17-N18 174°; hydrogen bond O1-H···N22 1.99 Å | 0.05
4: H23-O1-C2-C3 -110°; O1-C2-C3-C4 -163°; N5-C6-N7-N8 -49°; N7-N8-C9-C10 -2°; O1-C2-C17-N18 167°; hydrogen bond O1-H···N22 2.01 Å | 0.06

**O=C(CF)C(=O)c1ccncc1**

1: O1-C2-C3-F4 -5°; O1-C2-C5-O6 -160°; C2-C5-C7-C8 16° | 0.00
2: O1-C2-C3-F4 145°; O1-C2-C5-O6 126°; C2-C5-C7-C8 -6° | 0.52